**Bond lengths and angles of O=[N+]([O-])c1ccc(C(=S)Cc2ccco2)cc1 (computed, gas phase, atoms numbered as in the SMILES, hydrogens last)**

bond: length (Å)
O1=N2: 1.222
N2-O3: 1.222
N2-C4: 1.469
C4:C5: 1.384
C5:C6: 1.388
C6:C7: 1.401
C7-C8: 1.484
C8=S9: 1.630
C8-C10: 1.513
C10-C11: 1.493
C11:C12: 1.357
C12:C13: 1.432
C13:C14: 1.353
C14:O15: 1.363
C7:C16: 1.401
C16:C17: 1.384
C17:C4: 1.388
O15:C11: 1.364

angle: value (degrees)
O1-N2-O3: 125.0
O1-N2-C4: 117.5
O3-N2-C4: 117.6
N2-C4-C5: 118.9
N2-C4-C17: 118.9
C5-C4-C17: 122.3
C4-C5-C6: 118.5
C5-C6-C7: 120.9
C6-C7-C8: 120.9
C6-C7-C16: 118.7
C8-C7-C16: 120.4
C7-C8-S9: 122.9
C7-C8-C10: 117.5
S9-C8-C10: 119.5